# Enthalpies of isomers (computed, gas phase, 298.15 K)

## C9H15ClO2 (±0.2 kcal/mol)

isomer,relative enthalpy (kcal/mol)
CC(C)(C)/C(O)=C/C(=O)CCCl,0.0
CC(C)(C)/C(O)=C\C(=O)CCCl,14.7

## C15H21BrF3N3O2 (±0.3 kcal/mol)

isomer,relative enthalpy (kcal/mol)
CC(C)(C)N(CC(=O)[C@]1(C#N)C[C@@H](Br)C[C@@H](CC=O)N1)C(F)(F)F,0.0
CC(C)(C)N(CC(=O)[C@]1(C#N)C[C@H](Br)C[C@H](CC=O)N1)C(F)(F)F,0.6
CC(C)(C)N(CC(=O)[C@]1(C#N)C[C@@H](Br)C[C@H](CC=O)N1)C(F)(F)F,3.2
CC(C)(C)N(CC(=O)[C@]1(C#N)C[C@H](Br)C[C@@H](CC=O)N1)C(F)(F)F,3.8

## C9H12N4O3 (±0.7 kcal/mol)

isomer,relative enthalpy (kcal/mol)
CC(=O)Nc1ncn(C(=O)[C@H]2CCOC2)n1,0.0
NC(=O)c1nnoc1/N=C\[C@H]1CCCCO1,42.7
CCOC#C[C@H](CO)c1nncn1C(N)=O,54.4